Distorted molecules: calculated positions (Å) and forces (eV/Å, ±0.009); atoms in the order of the SMILES, hydrogens last

O=C(O)CCC[C@@H](Cl)C1CCC1

Energy above the relaxed shape: 0.30 eV

atom x y z Fx Fy Fz
O1 -2.15 1.55 -2.48 -0.01 -0.01 -0.02
C2 -1.98 2.54 -1.83 0.01 0.01 0.03
O3 -2.95 3.46 -1.65 0.01 -0.01 -0.01
C4 -0.71 2.94 -1.12 -0.02 0.01 0.02
C5 0.34 1.84 -1.12 0.04 -0.05 0.02
C6 -0.05 0.67 -0.23 -0.08 -0.08 0.03
C7 0.93 -0.49 -0.27 0.62 0.49 0.05
Cl8 2.54 0.05 0.34 0.35 0.31 -0.05
C9 0.53 -1.65 0.56 -4.39 -1.23 -2.25
C10 1.32 -2.93 0.72 0.94 -0.06 0.34
C11 0.70 -3.08 2.13 -0.05 -0.11 0.04
C12 0.27 -1.59 2.05 0.64 0.30 0.72
H13 -3.71 3.15 -2.15 0.00 0.00 0.01
H14 -0.34 3.83 -1.63 0.01 0.00 0.00
H15 -0.96 3.25 -0.11 0.00 0.00 -0.01
H16 1.29 2.26 -0.79 0.00 0.00 -0.01
H17 0.49 1.48 -2.14 0.00 0.00 -0.01
H18 -0.15 1.00 0.81 0.01 0.00 0.01
H19 -1.01 0.28 -0.55 0.01 0.00 0.01
H20 1.12 -0.78 -1.31 -0.05 -0.10 0.05
H21 -0.52 -1.98 0.06 1.90 0.61 0.89
H22 1.20 -3.75 0.02 -0.10 0.17 -0.08
H23 2.37 -2.65 0.78 0.19 -0.29 0.12
H24 -0.17 -3.74 2.12 0.00 0.00 -0.01
H25 1.36 -3.37 2.94 -0.02 0.01 -0.02
H26 -0.70 -1.32 2.44 0.01 0.05 -0.21
H27 1.03 -0.94 2.48 0.01 -0.03 0.36

C=CCC[C@@H](Br)[Si](C)(C)C

Energy above the relaxed shape: 0.55 eV

atom x y z Fx Fy Fz
C1 -0.85 -1.56 3.41 -0.54 1.01 -0.29
C2 -0.42 -0.33 3.12 -0.74 0.61 -0.65
C3 -1.22 0.69 2.28 3.76 0.99 1.75
C4 -0.47 0.92 0.92 -2.24 1.89 1.09
C5 -0.40 -0.28 0.05 -0.86 0.72 -1.02
Br6 -2.25 -0.84 -0.40 0.09 -0.03 -0.11
Si7 0.53 0.01 -1.56 0.14 0.91 -0.29
C8 0.52 -1.53 -2.54 0.36 -1.33 -0.98
C9 -0.28 1.41 -2.56 -0.94 -0.74 3.02
C10 2.30 0.46 -1.08 -1.31 1.34 -0.57
H11 -0.28 -2.23 3.98 0.65 -0.73 0.53
H12 -1.85 -1.86 3.15 -0.17 -0.16 -0.19
H13 0.57 -0.02 3.44 -0.03 0.01 -0.05
H14 -2.20 0.38 2.18 -2.10 -0.77 -0.54
H15 -1.25 1.67 2.86 0.09 -1.19 -0.88
H16 0.52 1.30 1.14 0.30 -0.02 0.01
H17 -1.07 1.79 0.48 1.01 -1.17 -0.07
H18 -0.06 -1.12 0.59 0.61 -1.00 0.62
H19 1.14 -1.48 -3.46 -0.17 0.28 0.41
H20 0.96 -2.37 -1.97 -0.36 0.29 -0.10
H21 -0.48 -1.81 -2.89 0.18 0.01 0.31
H22 -1.33 1.20 -2.74 0.03 -0.05 -0.07
H23 -0.22 2.34 -1.98 -0.01 0.07 -0.09
H24 0.22 1.54 -3.45 1.24 0.35 -2.35
H25 2.88 0.62 -1.97 0.31 -0.09 -0.46
H26 2.74 -0.29 -0.50 0.68 -0.96 0.87
H27 2.31 1.42 -0.55 0.05 -0.28 0.11